Effects of one substituent, calculated (isolated molecules, 298.15 K, ±0.5 kcal/mol)

Bond dissociation enthalpy

substituent: molecule, product, bond dissociation enthalpy (kcal/mol)
isopropenyl: C=C(C)C(C)(OC)OC, C=C(C)[C](OC)OC + [CH3], 77.7
vinyl: C=CC(C)(OC)OC, C=C[C](OC)OC + [CH3], 76.7
4-aminophenyl: COC(C)(OC)c1ccc(N)cc1, CO[C](OC)c1ccc(N)cc1 + [CH3], 80.4
nitro: COC(C)(OC)[N+](=O)[O-], CO[C](OC)[N+](=O)[O-] + [CH3], 88.4
bromo: COC(C)(Br)OC, CO[C](Br)OC + [CH3], 87.7
trifluoromethyl: COC(C)(OC)C(F)(F)F, CO[C](OC)C(F)(F)F + [CH3], 89.5
hydroxy: COC(C)(O)OC, CO[C](O)OC + [CH3], 90.3
4-chlorophenyl: COC(C)(OC)c1ccc(Cl)cc1, CO[C](OC)c1ccc(Cl)cc1 + [CH3], 79.8
allyl: C=CCC(C)(OC)OC, C=CC[C](OC)OC + [CH3], 88.4
4-nitrophenyl: COC(C)(OC)c1ccc([N+](=O)[O-])cc1, CO[C](OC)c1ccc([N+](=O)[O-])cc1 + [CH3], 77.6
ethynyl: C#CC(C)(OC)OC, C#C[C](OC)OC + [CH3], 79.6
cyano: COC(C)(C#N)OC, CO[C](C#N)OC + [CH3], 82.2

mercapto: CS(=O)(=O)c1cnccc1S, CS(=O)(=O)c1cn[c]cc1S + [H], 108.0
phenyl: CS(=O)(=O)c1cnccc1-c1ccccc1, CS(=O)(=O)c1cn[c]cc1-c1ccccc1 + [H], 107.7
hydroxymethyl: CS(=O)(=O)c1cnccc1CO, CS(=O)(=O)c1cn[c]cc1CO + [H], 107.9
tert-butyl: CC(C)(C)c1ccncc1S(C)(=O)=O, CC(C)(C)c1c[c]ncc1S(C)(=O)=O + [H], 107.8
formyl: CS(=O)(=O)c1cnccc1C=O, CS(=O)(=O)c1cn[c]cc1C=O + [H], 108.3
carboxy: CS(=O)(=O)c1cnccc1C(=O)O, CS(=O)(=O)c1cn[c]cc1C(=O)O + [H], 108.0
methoxy: COc1ccncc1S(C)(=O)=O, COc1c[c]ncc1S(C)(=O)=O + [H], 107.5
carbamoyl: CS(=O)(=O)c1cnccc1C(N)=O, CS(=O)(=O)c1cn[c]cc1C(N)=O + [H], 107.8
acetamido: CC(=O)Nc1ccncc1S(C)(=O)=O, CC(=O)Nc1c[c]ncc1S(C)(=O)=O + [H], 108.1
cyano: CS(=O)(=O)c1cnccc1C#N, CS(=O)(=O)c1cn[c]cc1C#N + [H], 108.4
acetoxy: CC(=O)Oc1ccncc1S(C)(=O)=O, CC(=O)Oc1c[c]ncc1S(C)(=O)=O + [H], 108.2
vinyl: C=Cc1ccncc1S(C)(=O)=O, C=Cc1c[c]ncc1S(C)(=O)=O + [H], 107.8

Deprotonation enthalpy

substituent: molecule, product, deprotonation enthalpy (kcal/mol)
cyano: CCNCC#N, CCN[CH-]C#N, 374.2
methylsulfonyl: CCNCS(C)(=O)=O, CCN[CH-]S(C)(=O)=O, 369.7
nitro: CCNC[N+](=O)[O-], CCN[CH-][N+](=O)[O-], 356.9
carboxy: CCNCC(=O)O, CCN[CH-]C(=O)O, 367.7
acetyl: CCNCC(C)=O, CCN[CH-]C(C)=O, 363.9
methoxycarbonyl: CCNCC(=O)OC, CCN[CH-]C(=O)OC, 370.6
formyl: CCNCC=O, CCN[CH-]C=O, 361.3
carbamoyl: CCNCC(N)=O, CCN[CH-]C(N)=O, 376.4